# Electron affinities of radicals, calculated (gas phase, 298.15 K, machine-learned potential, ±0.5 kcal/mol)

radical: anion | electron affinity (kcal/mol)
C=Cc1cscc1C([NH])=O: C=Cc1cscc1C([NH-])=O | 72.2
C=Cc1cscc1C[NH]: C=Cc1cscc1C[NH-] | 27.2
C=Cc1cscc1C[O]: C=Cc1cscc1C[O-] | 53.2